# Heats of reaction (computed, isolated molecules, 298.15 K, ±0.9 kcal/mol)

reaction	ΔH (kcal/mol)	Gibbs energy of reaction (kcal/mol)
Brc1ccc2nc(Cc3ccccc3)[nH]c2c1 + chlorine (ClCl) = Clc1cc(Br)cc2[nH]c(Cc3ccccc3)nc12 + hydrogen chloride (Cl)	-27.9	-27.3
Brc1ccc2nc(Cc3ccccc3)[nH]c2c1 + nitric acid (O[N+](=O)[O-]) = O=[N+]([O-])c1c(Br)ccc2nc(Cc3ccccc3)[nH]c12 + water (O)	-25.6	-23.7
Brc1ccc2nc[nH]c2c1 + nitric acid (O[N+](=O)[O-]) = O=[N+]([O-])c1nc2ccc(Br)cc2[nH]1 + water (O)	-25.0	-23.7
Brc1ccc2nc[nH]c2c1 + chlorine (ClCl) = Clc1cc2nc[nH]c2cc1Br + hydrogen chloride (Cl)	-26.4	-25.9
Brc1nc2ccc(-c3ccccc3)cc2[nH]1 + nitric acid (O[N+](=O)[O-]) = O=[N+]([O-])c1cccc(-c2ccc3nc(Br)[nH]c3c2)c1 + water (O)	-30.6	-29.0
Brc1nc2ccc(-c3ccccc3)cc2[nH]1 + chlorine (ClCl) = Clc1cccc(-c2ccc3nc(Br)[nH]c3c2)c1 + hydrogen chloride (Cl)	-29.5	-28.9